# Proton affinities, computed (gas phase, 298.15 K, from a machine-learned potential, ±2 kJ/mol)

## COC(=O)c1cc(C2CC2)c(C(C)=O)o1

ion formed                         atom  proton affinity (kJ/mol)
COC(=O)c1cc(C2CC2)c(C(C)=[OH+])o1  O     886
COC(=[OH+])c1cc(C2CC2)c(C(C)=O)o1  O     849
C[OH+]C(=O)c1cc(C2CC2)c(C(C)=O)o1  O     761

## COC(=O)c1cc(C=O)c(C)o1

ion formed                  atom  proton affinity (kJ/mol)
COC(=[OH+])c1cc(C=O)c(C)o1  O     848
COC(=O)c1cc(C=[OH+])c(C)o1  O     848
C[OH+]C(=O)c1cc(C=O)c(C)o1  O     755

## COC(=O)c1cc(C=O)co1

ion formed               atom  proton affinity (kJ/mol)
COC(=[OH+])c1cc(C=O)co1  O     832
COC(=O)c1cc(C=[OH+])co1  O     825
C[OH+]C(=O)c1cc(C=O)co1  O     741

## COC(=O)c1cc(CN)c(SC)o1

ion formed                   atom  proton affinity (kJ/mol)
COC(=O)c1cc(C[NH3+])c(SC)o1  N     929
COC(=[OH+])c1cc(CN)c(SC)o1   O     890
COC(=O)c1cc(CN)c([SH+]C)o1   S     844
C[OH+]C(=O)c1cc(CN)c(SC)o1   O     786

## COC(=O)c1cc(OC(C)=O)c(S)o1

ion formed                       atom  proton affinity (kJ/mol)
COC(=[OH+])c1cc(OC(C)=O)c(S)o1   O     871
COC(=O)c1cc(OC(C)=[OH+])c(S)o1   O     811
COC(=O)c1cc(OC(C)=O)c([SH2+])o1  S     785
C[OH+]C(=O)c1cc(OC(C)=O)c(S)o1   O     775

## COC(=O)c1cc(S)co1

ion formed              atom  proton affinity (kJ/mol)
COC(=[OH+])c1cc(S)co1   O     849
COC(=O)c1cc([SH2+])co1  S     758
C[OH+]C(=O)c1cc(S)co1   O     758

## COC(=O)c1oc(C(F)(F)F)cc1O

ion formed                     atom  proton affinity (kJ/mol)
COC(=[OH+])c1oc(C(F)(F)F)cc1O  O     828
C[OH+]C(=O)c1oc(C(F)(F)F)cc1O  O     736

## COC(=O)c1oc(C=O)cc1S(C)(=O)=O

ion formed                         atom  proton affinity (kJ/mol)
COC(=[OH+])c1oc(C=O)cc1S(C)(=O)=O  O     861
COC(=O)c1oc(C=O)cc1S(C)(=O)=[OH+]  O     814
COC(=O)c1oc(C=[OH+])cc1S(C)(=O)=O  O     813

## COC(=O)c1oc(C=O)cc1SC

ion formed                 atom  proton affinity (kJ/mol)
COC(=[OH+])c1oc(C=O)cc1SC  O     861
COC(=O)c1oc(C=[OH+])cc1SC  O     845
COC(=O)c1oc(C=O)cc1[SH+]C  S     833
C[OH+]C(=O)c1oc(C=O)cc1SC  O     764

## COC(=O)c1oc(CO)cc1C(=O)O

ion formed                     atom  proton affinity (kJ/mol)
COC(=[OH+])c1oc(CO)cc1C(=O)O   O     896
COC(=O)c1oc(C[OH2+])cc1C(=O)O  O     753

## COC(=O)c1oc(N)cc1O

ion formed               atom  proton affinity (kJ/mol)
COC(=[OH+])c1oc(N)cc1O   O     902
COC(=O)c1oc([NH3+])cc1O  N     822
C[OH+]C(=O)c1oc(N)cc1O   O     804

## COC(=O)c1oc(OC)cc1C(C)(C)C

ion formed                        atom  proton affinity (kJ/mol)
COC(=[OH+])c1oc(OC)cc1C(C)(C)C    O     907
COc1cc(C(C)(C)C)c(C(=O)[OH+]C)o1  O     819
COC(=O)c1oc([OH+]C)cc1C(C)(C)C    O     743